Conformers, computed (isolated molecules, atoms numbered as in the SMILES, hydrogens last, from a machine-learned potential, ±0.4 kJ/mol)

CC(=O)O[C@H](F)CS

conformer: shape | energy above the lowest (kJ/mol)
- 1: C1-C2-O4-C5 178°; C2-O4-C5-F6 -83°; O4-C5-C7-S8 -69°; C5-C7-S8-H15 66° | 0.00
- 2: C1-C2-O4-C5 178°; C2-O4-C5-F6 -82°; O4-C5-C7-S8 -178°; C5-C7-S8-H15 -62° | 1.46
- 3: C1-C2-O4-C5 179°; C2-O4-C5-F6 -90°; O4-C5-C7-S8 -68°; C5-C7-S8-H15 -74° | 2.97
- 4: C1-C2-O4-C5 176°; C2-O4-C5-F6 -155°; O4-C5-C7-S8 180°; C5-C7-S8-H15 -64° | 4.88
- 5: C1-C2-O4-C5 176°; C2-O4-C5-F6 -83°; O4-C5-C7-S8 -178°; C5-C7-S8-H15 76° | 7.14

COC(=O)C(=O)CCC(=O)OC(F)(F)F

- 1: C1-O2-C3-O4 0°; O2-C3-C5-O6 8°; C3-C5-C7-C8 175°; C5-C7-C8-C9 -67°; C7-C8-C9-O10 -13° | 0.00
- 2: C1-O2-C3-O4 0°; O2-C3-C5-O6 7°; C3-C5-C7-C8 177°; C5-C7-C8-C9 -68°; C7-C8-C9-O10 -15° | 0.01
- 3: C1-O2-C3-O4 0°; O2-C3-C5-O6 -1°; C3-C5-C7-C8 178°; C5-C7-C8-C9 57°; C7-C8-C9-O10 -150° | 5.93
- 4: C1-O2-C3-O4 0°; O2-C3-C5-O6 8°; C3-C5-C7-C8 -74°; C5-C7-C8-C9 179°; C7-C8-C9-O10 -3° | 9.48

N#C[C@H]1CCN([N+](=O)[O-])C1

- 1: C5-N6-N7-O8 18° | 0.00
- 2: C5-N6-N7-O8 -23° | 0.39
- 3: C5-N6-N7-O8 35° | 7.88